## Enthalpies of homolysis (calculated, isolated molecules, 298.15 K, from a machine-learned potential, ±2 kJ/mol)

### O=C(O)c1cccnc1OS(=O)(=O)O

bond	radicals formed	enthalpy of homolysis (kJ/mol)
O-S	[O]c1ncccc1C(=O)O + O=[S](=O)O	276
O-S	O=C(O)c1cccnc1O[S](=O)=O + [OH]	403
C-O	O=C(O)c1[c]nccc1 + [O]S(=O)(=O)O	427
C-C	O=[C]O + O=S(=O)(O)Oc1[c]cccn1	438
C-O	O=[C]c1cccnc1OS(=O)(=O)O + [OH]	456
C-H	O=C(O)c1cc[c]nc1OS(=O)(=O)O + [H]	459
O-H	[O]C(=O)c1cccnc1OS(=O)(=O)O + [H]	462
C-H	O=C(O)c1[c]ccnc1OS(=O)(=O)O + [H]	479
O-H	[O]S(=O)(=O)Oc1ncccc1C(=O)O + [H]	481
C-H	O=C(O)c1c[c]cnc1OS(=O)(=O)O + [H]	484

### NC(=O)C1CCC(Cc2ccccc2)C1

bond	radicals formed	enthalpy of homolysis (kJ/mol)
C-C	NC(=O)C1C[CH]CC1 + [CH2]c1ccccc1	319
C-C	N[C]=O + [CH]1CCC(Cc2ccccc2)C1	355
C-H	NC(=O)C1CCC([CH]c2ccccc2)C1 + [H]	374
C-H	NC(=O)[C]1CCC(Cc2ccccc2)C1 + [H]	378
C-H	NC(=O)C1CC[C](Cc2ccccc2)C1 + [H]	403
C-H	NC(=O)C1[CH]C(Cc2ccccc2)CC1 + [H]	408
C-H	NC(=O)C1[CH]CC(Cc2ccccc2)C1 + [H]	409
C-H	NC(=O)C1C[CH]C(Cc2ccccc2)C1 + [H]	411
C-N	[NH2] + O=[C]C1CCC(Cc2ccccc2)C1	414
C-C	[CH2]C1CCC(C(N)=O)C1 + [c]1ccccc1	437
C-H	NC(=O)C1CCC(Cc2c[c]ccc2)C1 + [H]	470
N-H	[NH]C(=O)C1CCC(Cc2ccccc2)C1 + [H]	470
C-H	NC(=O)C1CCC(Cc2cc[c]cc2)C1 + [H]	471
C-H	NC(=O)C1CCC(Cc2[c]cccc2)C1 + [H]	474

### COC(=O)c1ccccc1CN

bond	radicals formed	enthalpy of homolysis (kJ/mol)
C-N	[CH2]c1ccccc1C(=O)OC + [NH2]	312
C-H	COC(=O)c1ccccc1[CH]N + [H]	332
C-O	[CH3] + NCc1ccccc1C([O])=O	365
C-C	COC(=O)c1[c]cccc1 + [CH2]N	399
C-H	[CH2]OC(=O)c1ccccc1CN + [H]	415
C-O	C[O] + NCc1ccccc1[C]=O	416
N-H	COC(=O)c1ccccc1C[NH] + [H]	422
C-C	CO[C]=O + NCc1[c]cccc1	447
C-H	COC(=O)c1cc[c]cc1CN + [H]	471
C-H	COC(=O)c1ccc[c]c1CN + [H]	472
C-H	COC(=O)c1[c]cccc1CN + [H]	473
C-H	COC(=O)c1c[c]ccc1CN + [H]	474

### C#CCCOC(=O)OCc1ccc(C#N)cc1

bond	radicals formed	enthalpy of homolysis (kJ/mol)
C-O	C#CCCOC([O])=O + [CH2]c1ccc(C#N)cc1	319
C-C	C#C[CH2] + [CH2]OC(=O)OCc1ccc(C#N)cc1	331
C-H	C#CCCOC(=O)O[CH]c1ccc(C#N)cc1 + [H]	371
C-H	C#C[CH]COC(=O)OCc1ccc(C#N)cc1 + [H]	378
C-O	C#CC[CH2] + N#Cc1ccc(COC([O])=O)cc1	382
C-H	C#CC[CH]OC(=O)OCc1ccc(C#N)cc1 + [H]	419
C-O	C#CCCO[C]=O + N#Cc1ccc(C[O])cc1	429
C-O	C#CCC[O] + N#Cc1ccc(CO[C]=O)cc1	429
C-C	C#CCCOC(=O)O[CH2] + N#Cc1cc[c]cc1	430
C-H	C#CCCOC(=O)OCc1[c]cc(C#N)cc1 + [H]	476
C-H	C#CCCOC(=O)OCc1c[c]c(C#N)cc1 + [H]	480
C-C	[C]#C + [CH2]COC(=O)OCc1ccc(C#N)cc1	526
C-H	[C]#CCCOC(=O)OCc1ccc(C#N)cc1 + [H]	558
C-C	C#CCCOC(=O)OCc1cc[c]cc1 + [C]#N	558

### CC(N)C1CCCCC1

bond	radicals formed	enthalpy of homolysis (kJ/mol)
C-C	C[CH]N + [CH]1CCCCC1	337
C-C	[CH3] + N[CH]C1CCCCC1	343
C-N	C[CH]C1CCCCC1 + [NH2]	355
C-H	C[C](N)C1CCCCC1 + [H]	380
C-H	CC(N)[C]1CCCCC1 + [H]	404
C-H	CC(N)C1C[CH]CCC1 + [H]	413
C-H	CC(N)C1CC[CH]CC1 + [H]	414
C-H	CC(N)C1[CH]CCCC1 + [H]	414
N-H	CC([NH])C1CCCCC1 + [H]	417
C-H	[CH2]C(N)C1CCCCC1 + [H]	424

### CS(=O)(=O)N1CCOC(O)C1

bond	radicals formed	enthalpy of homolysis (kJ/mol)
N-S	C[S](=O)=O + OC1C[N]CCO1	302
C-S	[CH3] + O=[S](=O)N1CCOC(O)C1	311
C-H	CS(=O)(=O)N1CCO[C](O)C1 + [H]	400
C-H	CS(=O)(=O)N1[CH]C(O)OCC1 + [H]	401
C-H	CS(=O)(=O)N1[CH]COC(O)C1 + [H]	401
C-H	CS(=O)(=O)N1C[CH]OC(O)C1 + [H]	407
C-O	CS(=O)(=O)N1C[CH]OCC1 + [OH]	419
C-H	[CH2]S(=O)(=O)N1CCOC(O)C1 + [H]	434
O-H	CS(=O)(=O)N1CCOC([O])C1 + [H]	444